**Heats of reaction, calculated (gas phase, 298.15 K, machine-learned potential, ±1.1 kcal/mol)**

| reaction | type | heat of reaction (kcal/mol) |
| --- | --- | --- |
| N#CN(c1coc(OCO)n1)c1c(Br)c(F)cn1C(F)(F)F + ClCl (chlorine) → N#CN(c1coc(OC(O)Cl)n1)c1c(Br)c(F)cn1C(F)(F)F + Cl (hydrogen chloride) | chlorination of a saturated carbon | -28.6 |
| N#CN(c1coc(OCO)n1)c1c(Br)c(F)cn1C(F)(F)F → N#CN(c1coc(OC=O)n1)c1c(Br)c(F)cn1C(F)(F)F + [H][H] (hydrogen) | loss of hydrogen from the alcohol | 15.9 |
| N#CN(c1coc(OCO)n1)c1c(Br)c(F)cn1C(F)(F)F + Cl (hydrogen chloride) → N#CN(c1coc(OCO)n1)c1c(Cl)c(F)cn1C(F)(F)F + Br (hydrogen bromide) | exchange of bromine for chlorine | 2.1 |
| N#CN(c1coc(OCO)n1)c1c(Br)c(F)cn1C(F)(F)F + ClCl (chlorine) → N#CN(c1coc(OCO)n1)c1c(Br)c(F)c(Cl)n1C(F)(F)F + Cl (hydrogen chloride) | chlorination of the aromatic ring | -20.9 |
| N#CN(c1ncccn1)S(=O)(=O)c1ncc(NCC=O)s1 + C (methane) → CC=O (acetaldehyde) + CNc1cnc(S(=O)(=O)N(C#N)c2ncccn2)s1 | exchange of groups with methane | 5.2 |
| N#CN(c1ncccn1)S(=O)(=O)c1ncc(NCC=O)s1 + ClCl (chlorine) → N#CN(c1ncccn1)S(=O)(=O)c1ncc(NC(Cl)C=O)s1 + Cl (hydrogen chloride) | chlorination of a saturated carbon | -27.9 |
| N#CN(c1ncccn1)S(=O)(=O)c1ncc(NCC=O)s1 + O[N+](=O)[O-] (nitric acid) → N#CN(c1ncc([N+](=O)[O-])cn1)S(=O)(=O)c1ncc(NCC=O)s1 + O (water) | nitration of the aromatic ring with nitric acid | -25.4 |
| N#CN(c1ncccn1)S(=O)(=O)c1ncc(NCC=O)s1 + ClCl (chlorine) → N#CN(c1ncccn1)S(=O)(=O)c1nc(Cl)c(NCC=O)s1 + Cl (hydrogen chloride) | chlorination of the aromatic ring | -26.9 |
| N#CN1CC(C=Cc2ccccc2)CC1(O)B(O)O + Cl (hydrogen chloride) → N#CN1CC(C(Cl)Cc2ccccc2)CC1(O)B(O)O | addition of hydrogen chloride to the C=C bond | -12.0 |
| N#CN1CC(C=Cc2ccccc2)CC1(O)B(O)O + O (water) → N#CN1CC(C(O)Cc2ccccc2)CC1(O)B(O)O | addition of water to the C=C bond | -6.6 |
| N#CN1CC(C=Cc2ccccc2)CC1(O)B(O)O + ClCl (chlorine) → N#CN1C(Cl)C(C=Cc2ccccc2)CC1(O)B(O)O + Cl (hydrogen chloride) | chlorination of a saturated carbon | -33.4 |
| N#CN1CC(C=Cc2ccccc2)CC1(O)B(O)O + C=CC=C (1,3-butadiene) → N#CN1CC(C2CC=CCC2c2ccccc2)CC1(O)B(O)O | Diels-Alder reaction with 1,3-butadiene | -35.7 |